## Computed enthalpies of homolysis (isolated molecules, 298.15 K, ±0.5 kcal/mol)

### COP(=O)(O)OCS

bond	radicals formed	enthalpy of homolysis (kcal/mol)
C-S	[CH2]OP(=O)(O)OC + sulfanyl radical, [SH]	75.6
C-O	COP([O])(=O)O + [CH2]S	86.5
S-H	COP(=O)(O)OC[S] + hydrogen atom, [H]	88.2
C-O	methyl radical, [CH3] + [O]P(=O)(O)OCS	92.8
C-H	COP(=O)(O)O[CH]S + hydrogen atom, [H]	98.2
C-H	[CH2]OP(=O)(O)OCS + hydrogen atom, [H]	100.8
O-P	CO[P](=O)O + [O]CS	112.3
O-P	methoxy radical, C[O] + O=[P](O)OCS	113.4
O-H	COP([O])(=O)OCS + hydrogen atom, [H]	116.3
O-P	CO[P](=O)OCS + hydroxyl radical, [OH]	124.1

### C=CCc1ccc(C)cc1

bond	radicals formed	enthalpy of homolysis (kcal/mol)
C-H	C=C[CH]c1ccc(C)cc1 + hydrogen atom, [H]	78.1
C-C	vinyl radical, [CH]=C + [CH2]c1ccc(C)cc1	88.1
C-C	allyl radical, [CH2]C=C + Cc1cc[c]cc1	88.3
C-H	[CH2]c1ccc(CC=C)cc1 + hydrogen atom, [H]	89.3
C-C	C=CCc1cc[c]cc1 + methyl radical, [CH3]	103.2
C-H	C=[C]Cc1ccc(C)cc1 + hydrogen atom, [H]	107.7
C-H	[CH]=CCc1ccc(C)cc1 + hydrogen atom, [H]	111.3
C-H	C=CCc1c[c]c(C)cc1 + hydrogen atom, [H]	112.4
C-H	C=CCc1[c]cc(C)cc1 + hydrogen atom, [H]	112.5

### C=Cc1cc(OC(C)=O)n[nH]1

bond	radicals formed	enthalpy of homolysis (kcal/mol)
C-O	C=Cc1cc([O])n[nH]1 + acetyl radical, C[C]=O	74.1
C-C	C=Cc1cc(O[C]=O)n[nH]1 + methyl radical, [CH3]	94.0
N-H	C=CC1=CC(OC(C)=O)=N[N]1 + hydrogen atom, [H]	96.8
C-H	[CH2]C(=O)Oc1cc(C=C)[nH]n1 + hydrogen atom, [H]	98.2
C-O	C=Cc1c[c]n[nH]1 + CC([O])=O	104.2
C-H	C=[C]c1cc(OC(C)=O)n[nH]1 + hydrogen atom, [H]	105.0
C-H	[CH]=Cc1cc(OC(C)=O)n[nH]1 + hydrogen atom, [H]	110.9
C-H	C=Cc1[c]c(OC(C)=O)n[nH]1 + hydrogen atom, [H]	121.0
C-C	vinyl radical, [CH]=C + CC(=O)Oc1c[c][nH]n1	123.7

### CC(=O)NCC=CC(=O)CNC(C)=O

bond	radicals formed	enthalpy of homolysis (kcal/mol)
C-H	CC(=O)N[CH]C=CC(=O)CNC(C)=O + hydrogen atom, [H]	75.9
C-N	CC([NH])=O + [CH2]C=CC(=O)CNC(C)=O	77.7
C-C	CC(=O)NCC=C[C]=O + [CH2]NC(C)=O	79.0
C-H	CC(=O)N[CH]C(=O)C=CCNC(C)=O + hydrogen atom, [H]	79.9
C-C	methyl radical, [CH3] + CC(=O)NCC(=O)C=CCN[C]=O	89.0
C-C	CC(=O)NCC=CC(=O)CN[C]=O + methyl radical, [CH3]	89.2
C-N	[CH2]C(=O)C=CCNC(C)=O + CC([NH])=O	91.5
C-C	[CH2]NC(C)=O + [CH]=CC(=O)CNC(C)=O	95.4
C-N	acetyl radical, C[C]=O + CC(=O)NCC(=O)C=CC[NH]	95.9
C-N	CC(=O)NCC=CC(=O)C[NH] + acetyl radical, C[C]=O	97.8
C-H	[CH2]C(=O)NCC(=O)C=CCNC(C)=O + hydrogen atom, [H]	98.4
C-H	[CH2]C(=O)NCC=CC(=O)CNC(C)=O + hydrogen atom, [H]	98.5
C-C	[CH]=CCNC(C)=O + CC(=O)NC[C]=O	99.5
C-H	CC(=O)NCC=[C]C(=O)CNC(C)=O + hydrogen atom, [H]	106.7
N-H	CC(=O)[N]CC=CC(=O)CNC(C)=O + hydrogen atom, [H]	107.3
C-H	CC(=O)NC[C]=CC(=O)CNC(C)=O + hydrogen atom, [H]	108.3
N-H	CC(=O)[N]CC(=O)C=CCNC(C)=O + hydrogen atom, [H]	110.7

### FC(F)c1nncc(CSc2ccc3cnccc3c2)n1

bond	radicals formed	enthalpy of homolysis (kcal/mol)
C-S	[CH2]c1cnnc(C(F)F)n1 + [S]c1ccc2cnccc2c1	58.7
C-H	FC(F)c1nncc([CH]Sc2ccc3cnccc3c2)n1 + hydrogen atom, [H]	84.5
C-S	FC(F)c1nncc(C[S])n1 + [c]1ccc2cnccc2c1	89.9
C-C	FC(F)c1n[c]cnn1 + [CH2]Sc1ccc2cnccc2c1	93.2
C-H	F[C](F)c1nncc(CSc2ccc3cnccc3c2)n1 + hydrogen atom, [H]	95.6
C-C	F[CH]F + [c]1nncc(CSc2ccc3cnccc3c2)n1	102.7
C-H	FC(F)c1nncc(CSc2ccc3[c]nccc3c2)n1 + hydrogen atom, [H]	106.1
C-F	fluorine atom, [F] + F[CH]c1nncc(CSc2ccc3cnccc3c2)n1	107.6
C-H	FC(F)c1nncc(CSc2ccc3cn[c]cc3c2)n1 + hydrogen atom, [H]	108.9
C-H	FC(F)c1nn[c]c(CSc2ccc3cnccc3c2)n1 + hydrogen atom, [H]	109.4
C-H	FC(F)c1nncc(CSc2[c]c3ccncc3cc2)n1 + hydrogen atom, [H]	113.0
C-H	FC(F)c1nncc(CSc2c[c]c3cnccc3c2)n1 + hydrogen atom, [H]	113.5
C-H	FC(F)c1nncc(CSc2[c]cc3cnccc3c2)n1 + hydrogen atom, [H]	113.6
C-H	FC(F)c1nncc(CSc2ccc3cnc[c]c3c2)n1 + hydrogen atom, [H]	114.1

### NC(Cl)C1CCCCC1

bond	radicals formed	enthalpy of homolysis (kcal/mol)
C-Cl	N[CH]C1CCCCC1 + chlorine atom, [Cl]	83.3
C-C	N[CH]Cl + [CH]1CCCCC1	86.8
C-N	amino radical, [NH2] + Cl[CH]C1CCCCC1	88.9
C-H	N[C](Cl)C1CCCCC1 + hydrogen atom, [H]	94.8
C-H	NC(Cl)[C]1CCCCC1 + hydrogen atom, [H]	95.5
C-H	NC(Cl)C1C[CH]CCC1 + hydrogen atom, [H]	99.1
C-H	NC(Cl)C1CC[CH]CC1 + hydrogen atom, [H]	99.1
C-H	NC(Cl)C1[CH]CCCC1 + hydrogen atom, [H]	99.8
N-H	[NH]C(Cl)C1CCCCC1 + hydrogen atom, [H]	103.3

### CC(=N)C#N

bond	radicals formed	enthalpy of homolysis (kcal/mol)
C-C	methyl radical, [CH3] + N#C[C]=N	90.7
C-H	[CH2]C(=N)C#N + hydrogen atom, [H]	92.7
N-H	CC(=[N])C#N + hydrogen atom, [H]	94.2
C-C	C[C]=N + [C]#N	114.2

### CC(=O)Oc1nc(C(N)=O)c[nH]1

bond	radicals formed	enthalpy of homolysis (kcal/mol)
C-O	acetyl radical, C[C]=O + NC(=O)c1c[nH]c([O])n1	65.5
N-H	CC(=O)OC1=NC(C(N)=O)=C[N]1 + hydrogen atom, [H]	95.2
C-C	methyl radical, [CH3] + NC(=O)c1c[nH]c(O[C]=O)n1	97.0
C-H	[CH2]C(=O)Oc1nc(C(N)=O)c[nH]1 + hydrogen atom, [H]	98.1
C-N	CC(=O)Oc1nc([C]=O)c[nH]1 + amino radical, [NH2]	103.0
C-O	CC([O])=O + NC(=O)c1c[nH][c]n1	106.4
C-C	CC(=O)Oc1n[c]c[nH]1 + N[C]=O	111.0
N-H	CC(=O)Oc1nc(C([NH])=O)c[nH]1 + hydrogen atom, [H]	115.5
C-H	CC(=O)Oc1nc(C(N)=O)[c][nH]1 + hydrogen atom, [H]	122.4